**Reaction energies, computed (isolated molecules, 298.15 K, from a machine-learned potential, ±2 kJ/mol)**

reaction	type	ΔH (kJ/mol)
CBc1ccco1 + ClCl = CBc1cc(Cl)co1 + Cl	chlorination of the aromatic ring	-107.5
CBc1cccs1 + ClCl = ClCBc1cccs1 + Cl	chlorination of a saturated carbon	-103.7